Calculated reaction energies (isolated molecules, 298.15 K, ±0.04 eV)

reaction	heat of reaction (eV)	Gibbs energy of reaction (eV)
C=CC(OC(=O)C[N+](=O)[O-])c1ccc(F)cc1Cl + hydrogen chloride (Cl) -> C=CC(OC(=O)C[N+](=O)[O-])c1ccc(F)cc1 + chlorine (ClCl)	1.213	1.178
ethylene (C=C) + CC(OC(=O)C[N+](=O)[O-])c1ccc(F)cc1 -> C=CC(OC(=O)C[N+](=O)[O-])c1ccc(F)cc1 + methane (C)	-0.149	-0.107
O=C(C[N+](=O)[O-])OC(c1ccc(F)cc1)C(Br)CBr -> C=CC(OC(=O)C[N+](=O)[O-])c1ccc(F)cc1 + bromine (BrBr)	1.245	0.712
CC(O)C(OC(=O)C[N+](=O)[O-])c1ccc(F)cc1 -> C=CC(OC(=O)C[N+](=O)[O-])c1ccc(F)cc1 + water (O)	0.650	0.156
C#CCCOC + Cc1ccc(N)cc1 -> C#CCCOCc1ccc(N)cc1 + methane (C)	-0.224	-0.083
C#CCCOCc1ccc(N)cc1Cl + hydrogen chloride (Cl) -> C#CCCOCc1ccc(N)cc1 + chlorine (ClCl)	1.273	1.221
C#CCCOC(Cl)c1ccc(N)cc1 + hydrogen chloride (Cl) -> C#CCCOCc1ccc(N)cc1 + chlorine (ClCl)	1.447	1.428
C#CCC(Cl)OCc1ccc(N)cc1 + hydrogen chloride (Cl) -> C#CCCOCc1ccc(N)cc1 + chlorine (ClCl)	1.502	1.449